## Reaction energies (computed, isolated molecules, 298.15 K, machine-learned potential, ±0.05 eV)

reaction	reaction enthalpy (eV)	Gibbs energy of reaction (eV)
COc1cc(O)c2c(CCC(F)(F)B(O)O)ncnc2c1 + C ⇌ CC(F)(F)B(O)O + CCc1ncnc2cc(OC)cc(O)c12	0.142	-0.031
COc1cc(O)c2c(CCC(F)(F)B(O)O)ncnc2c1 + ClCl ⇌ COc1cc(O)c2c(CC(Cl)C(F)(F)B(O)O)ncnc2c1 + Cl	-1.122	-1.116
COc1cc(O)c2c(CCC(F)(F)B(O)O)ncnc2c1 + O[N+](=O)[O-] ⇌ COc1cc(O)c2c(CCC(F)(F)B(O)O)nc([N+](=O)[O-])nc2c1 + O	-1.120	-1.092
COc1cc(O)c2c(CCC(F)(F)B(O)O)ncnc2c1 + O[N+](=O)[O-] ⇌ COc1cc(O)c2c(CCC(F)(F)B(O)O)ncnc2c1[N+](=O)[O-] + O	-0.781	-0.738
COc1cc(O)c2c(CCC(F)(F)B(O)O)ncnc2c1 + ClCl ⇌ COc1cc(O)c2c(C(Cl)CC(F)(F)B(O)O)ncnc2c1 + Cl	-1.027	-1.021
COc1cc(O)c2c(CCC(F)(F)B(O)O)ncnc2c1 + ClCl ⇌ COc1cc2ncnc(CCC(F)(F)B(O)O)c2c(O)c1Cl + Cl	-1.251	-1.224
COc1cc(O)c2c(CCC(F)(F)B(O)O)ncnc2c1 + C ⇌ CCC(F)(F)B(O)O + COc1cc(O)c2c(C)ncnc2c1	0.111	-0.072
COc1cc(O)c2c(CCC(F)(F)B(O)O)ncnc2c1 + ClCl ⇌ COc1cc(O)c2c(CCC(F)(F)B(O)O)nc(Cl)nc2c1 + Cl	-1.351	-1.334
COc1cc(O)ccc1C#Cc1cc(N)cc(N)c1 + O[N+](=O)[O-] ⇌ COc1cc(O)ccc1C#Cc1cc(N)cc(N)c1[N+](=O)[O-] + O	-1.299	-1.210
COc1cc(O)ccc1C#Cc1cc(N)cc(N)c1 + C ⇌ C#Cc1cc(N)cc(N)c1 + COc1cc(O)ccc1C	0.346	0.241
COc1cc(O)ccc1C#Cc1cc(N)cc(N)c1 + [H][H] ⇌ COc1cc(O)ccc1C=Cc1cc(N)cc(N)c1	-1.722	-1.328
COc1cc(O)ccc1C#Cc1cc(N)cc(N)c1 + ClCl ⇌ COc1c(C#Cc2cc(N)cc(N)c2)ccc(O)c1Cl + Cl	-1.197	-1.177
COc1cc(O)ccc1C#Cc1cc(N)cc(N)c1 + ClCl ⇌ COc1cc(O)ccc1C#Cc1cc(N)c(Cl)c(N)c1 + Cl	-1.362	-1.318
COc1cc(O)ccc1C#Cc1cc(N)cc(N)c1 + C ⇌ C#Cc1ccc(O)cc1OC + Cc1cc(N)cc(N)c1	0.384	0.239
COc1cc(O)ccc1C#Cc1cc(N)cc(N)c1 + ClCl ⇌ Nc1cc(N)cc(C#Cc2ccc(O)cc2OCCl)c1 + Cl	-1.307	-1.278
COc1cc(O)ccc1C#Cc1cc(N)cc(N)c1 + O[N+](=O)[O-] ⇌ COc1cc(O)ccc1C#Cc1cc(N)c([N+](=O)[O-])c(N)c1 + O	-1.420	-1.324